Tautomers, calculated (gas phase, 298.15 K, from a machine-learned potential, ±1.5 kJ/mol)

tautomer A: tautomer B | ΔH (A to B) (kJ/mol) | ΔG (A to B) (kJ/mol)
C=C(O)CC(O)CF: CC(=O)CC(O)CF | -45 | -48
CC(O)=CC(O)CF: CC(=O)CC(O)CF | -34 | -36